## Vibrations of NC(=O)[C@@H]1CC[C@H](/C=C(/CCO)CCc2ncns2)C1, C14H21N3O2S, calculated (gas phase, harmonic)

Vibrational wavenumbers, cm⁻¹: 31, 34, 45, 55, 58, 68, 74, 84, 97, 119, 143, 149, 198, 226, 242, 258, 267, 301, 319, 354, 381, 390, 406, 434, 440, 506, 543, 557, 578, 600, 625, 629, 644, 659, 721, 743, 785, 786, 787, 824, 860, 888, 892, 911, 933, 948, 952, 968, 977, 980, 1025, 1028, 1035, 1065, 1078, 1085, 1097, 1114, 1124, 1159, 1171, 1191, 1213, 1222, 1230, 1242, 1246, 1255, 1265, 1271, 1289, 1298, 1300, 1316, 1329, 1330, 1341, 1342, 1345, 1368, 1382, 1414, 1423, 1425, 1452, 1483, 1491, 1495, 1498, 1502, 1520, 1529, 1530, 1637, 1719, 1764, 3004, 3023, 3036, 3038, 3040, 3044, 3047, 3052, 3060, 3074, 3097, 3099, 3100, 3108, 3116, 3128, 3134, 3219, 3575, 3711, 3857
Zero-point energy: 9.403 eV
Entropy at 298.15 K (vibrations below 60 cm^-1 counted as 60): 626.8 J/(mol K)
Rotational constants (GHz): 0.410, 0.205, 0.154